**Calculated conformers (gas phase, atoms numbered as in the SMILES, hydrogens last, ±0.4 kJ/mol)**

**C[Si](C)(C)C[C@](N)(Br)C#N**

conformer,shape,energy above the lowest (kJ/mol)
1,C1-Si2-C5-C6 -164°; Si2-C5-C6-N7 -53°; C5-C6-N7-H22 -178°,0.00
2,C1-Si2-C5-C6 76°; Si2-C5-C6-N7 -163°; C5-C6-N7-H22 -176°,5.69
3,C1-Si2-C5-C6 51°; Si2-C5-C6-N7 50°; C5-C6-N7-H22 -58°,9.20
4,C1-Si2-C5-C6 170°; Si2-C5-C6-N7 45°; C5-C6-N7-H22 51°,17.03
5,C1-Si2-C5-C6 -44°; Si2-C5-C6-N7 -171°; C5-C6-N7-H22 176°,18.46

**C[Si](C)(C)C[C@](N)(C#N)S(C)(=O)=O**

conformer,shape,energy above the lowest (kJ/mol)
1,C1-Si2-C5-C6 164°; Si2-C5-C6-N7 49°; C5-C6-N7-H25 174°; C5-C6-S10-C11 66°,0.00
2,C1-Si2-C5-C6 162°; Si2-C5-C6-N7 51°; C5-C6-N7-H25 64°; C5-C6-S10-C11 172°,4.40
3,C1-Si2-C5-C6 -92°; Si2-C5-C6-N7 -61°; C5-C6-N7-H25 -180°; C5-C6-S10-C11 59°,7.66
4,C1-Si2-C5-C6 -73°; Si2-C5-C6-N7 56°; C5-C6-N7-H25 49°; C5-C6-S10-C11 174°,8.33
5,C1-Si2-C5-C6 41°; Si2-C5-C6-N7 -62°; C5-C6-N7-H25 67°; C5-C6-S10-C11 166°,9.40

**Cc1ccc([C@](N)(C#N)CBr)cc1**

conformer,shape,energy above the lowest (kJ/mol)
1,C4-C5-C6-N7 -33°; C5-C6-N7-H19 178°; C5-C6-C10-Br11 -180°,0.00
2,C4-C5-C6-N7 -47°; C5-C6-N7-H19 -171°; C5-C6-C10-Br11 63°,6.70
3,C4-C5-C6-N7 -26°; C5-C6-N7-H19 -178°; C5-C6-C10-Br11 -62°,11.12
4,C4-C5-C6-N7 -16°; C5-C6-N7-H19 -52°; C5-C6-C10-Br11 -64°,11.59
5,C4-C5-C6-N7 -155°; C5-C6-N7-H19 66°; C5-C6-C10-Br11 -63°,15.63